Computed bonds broken and formed (gas phase, 298.15 K, bond dissociation enthalpies in kJ/mol, from a machine-learned potential, ±3 kJ/mol)

C=Cc1cccc2ccc([N+](=O)[O-])cc12 + C -> C=Cc1cccc2ccc(C)cc12 + O=[NH+][O-]
Broken: C-N in C=Cc1cccc2ccc([N+](=O)[O-])cc12 309.6, C-H in C 438.0
Formed: C-C in C=Cc1cccc2ccc(C)cc12 433.2, N-H in O=[NH+][O-] 294.5
ΔH = 747.6 - 727.7 = 19.9 kJ/mol